Conformers of COC/C=C/N(C)CC(F)F, computed (gas phase, atoms numbered as in the SMILES, hydrogens last, ±0.1 kcal/mol)

conformer	shape	ΔE (kcal/mol)
1	C1-O2-C3-C4 70°; O2-C3-C4-C5 -112°; C4-C5-N6-C7 4°; C5-N6-C8-C9 -75°; N6-C8-C9-F10 175°	0.00
2	C1-O2-C3-C4 -68°; O2-C3-C4-C5 120°; C4-C5-N6-C7 6°; C5-N6-C8-C9 -73°; N6-C8-C9-F10 -66°	0.02
3	C1-O2-C3-C4 -175°; O2-C3-C4-C5 -117°; C4-C5-N6-C7 -6°; C5-N6-C8-C9 73°; N6-C8-C9-F10 68°	0.26
4	C1-O2-C3-C4 -177°; O2-C3-C4-C5 -111°; C4-C5-N6-C7 4°; C5-N6-C8-C9 -75°; N6-C8-C9-F10 175°	0.38
5	C1-O2-C3-C4 176°; O2-C3-C4-C5 117°; C4-C5-N6-C7 162°; C5-N6-C8-C9 74°; N6-C8-C9-F10 68°	0.69